**Proton affinity by substituent (computed, gas phase, 298.15 K, from a machine-learned potential, ±0.4 kcal/mol)**

substituent: molecule | product | proton affinity (kcal/mol)
nitro: O=[N+]([O-])C1OCOO1 | O=[N+]([O-])C1OOC[OH+]1 | 162.0
fluoro: FC1OCOO1 | FC1OOC[OH+]1 | 166.8
trifluoromethoxy: FC(F)(F)OC1OCOO1 | FC(F)(F)OC1OOC[OH+]1 | 167.4
bromo: BrC1OCOO1 | BrC1OOC[OH+]1 | 168.8
difluoromethyl: FC(F)C1OCOO1 | FC(F)C1OOC[OH+]1 | 170.1
cyanomethyl: N#CCC1OCOO1 | N#CCC1OOC[OH+]1 | 172.4
methylsulfonyl: CS(=O)(=O)C1OCOO1 | CS(=O)(=O)C1OOC[OH+]1 | 175.8
ethynyl: C#CC1OCOO1 | C#CC1OOC[OH+]1 | 178.6
formyl: O=CC1OCOO1 | O=CC1OOC[OH+]1 | 179.7
methyl: CC1OCOO1 | CC1OOC[OH+]1 | 181.1
silyl: [SiH3]C1OCOO1 | [SiH3]C1OOC[OH+]1 | 181.6
isopropyl: CC(C)C1OCOO1 | CC(C)C1OOC[OH+]1 | 183.8
cyclobutyl: C1CC(C2OCOO2)C1 | C1CC(C2OOC[OH+]2)C1 | 184.9
propargyl: C#CCC1OCOO1 | C#CCC1OOC[OH+]1 | 185.0
tert-butyl: CC(C)(C)C1OCOO1 | CC(C)(C)C1OOC[OH+]1 | 185.0
cyclopropyl: C1OOC(C2CC2)O1 | C1OOC(C2CC2)[OH+]1 | 185.1
hydroxymethyl: OCC1OCOO1 | OCC1OOC[OH+]1 | 186.4
allyl: C=CCC1OCOO1 | C=CCC1OOC[OH+]1 | 187.9
acetyl: CC(=O)C1OCOO1 | CC(=O)C1OOC[OH+]1 | 188.0
methoxymethyl: COCC1OCOO1 | COCC1OOC[OH+]1 | 191.0